Deprotonation enthalpies (computed, gas phase, 298.15 K, machine-learned potential, ±0.5 kcal/mol)

NC(=O)c1cscc1-c1ccccc1

ion formed                  atom  deprotonation enthalpy (kcal/mol)
[NH-]C(=O)c1cscc1-c1ccccc1  N     354.0

NC(=O)c1cscc1C(=O)O

ion formed              atom  deprotonation enthalpy (kcal/mol)
NC(=O)c1cscc1C(=O)[O-]  O     325.1

NC(=O)c1cscc1C1CC1

ion formed              atom  deprotonation enthalpy (kcal/mol)
[NH-]C(=O)c1cscc1C1CC1  N     354.1

NC(=O)c1cscc1CO

ion formed           atom  deprotonation enthalpy (kcal/mol)
[NH-]C(=O)c1cscc1CO  N     343.4